Computed enthalpies of isomers (gas phase, 298.15 K):

C14H27N3O2S4 (±1.4 kJ/mol)

isomer	ΔH relative to the lowest isomer listed (kJ/mol)
NC[C@@H]1C[C@@H](SC[C@]2(N)CSC[C@H](S)C2)CSC[C@@]1(C=O)NO	0
NC[C@@H]1C[C@H](SC[C@@]2(N)CSC[C@@H](S)C2)CSC[C@]1(C=O)NO	3
NC[C@@H]1C[C@@H](SC[C@]2(N)CSC[C@H](S)C2)CSC[C@]1(C=O)NO	8
NC[C@@H]1C[C@@H](SC[C@@]2(N)CSC[C@H](S)C2)CSC[C@]1(C=O)NO	28

C15H18N4SSi (±1.3 kJ/mol)

isomer	ΔH relative to the lowest isomer listed (kJ/mol)
C[C@@H]1c2c(Nc3cnsc3)ccnc2[C@H]1[Si](C)(C)CC#N	0
C[C@@H]1c2c(Nc3cnsc3)ccnc2[C@@H]1[Si](C)(C)CC#N	20

C9H12O2Si (±0.9 kJ/mol)

isomer	ΔH relative to the lowest isomer listed (kJ/mol)
C=C[C@@H](O/C=C/[SiH3])c1ccco1	0
C=C[C@@H](O/C=C\[SiH3])c1ccco1	4

C5H5NS (±0.7 kJ/mol)

isomer	ΔH relative to the lowest isomer listed (kJ/mol)
C#C/N=C/C=C\S	0
C#C/N=C/C=C/S	2
C#C/N=C\C=C\S	5
C#C/N=C\C=C/S	11

C13H18 (±1 kJ/mol)

isomer	ΔH relative to the lowest isomer listed (kJ/mol)
C[C@@H]1CCC[C@H]1Cc1ccccc1	0
C[C@@H]1CCC[C@@H]1Cc1ccccc1	6

C18H33NOSSi (±1.3 kJ/mol)

isomer	ΔH relative to the lowest isomer listed (kJ/mol)
C[Si](C)(CNC(=O)[C@@H]1CCCCSC1)[C@H]1CC[C@@H]2CCC[C@@H]21	0
C[Si](C)(CNC(=O)[C@@H]1CCCCSC1)[C@@H]1CC[C@@H]2CCC[C@H]21	26
C[Si](C)(CNC(=O)[C@@H]1CCCCSC1)[C@@H]1CC[C@H]2CCC[C@@H]21	32
C[Si](C)(CNC(=O)[C@@H]1CCCCSC1)[C@H]1CC[C@@H]2CCC[C@H]21	40

C7H14O4S (±2 kJ/mol)

isomer	ΔH relative to the lowest isomer listed (kJ/mol)
COC(CSC)(OC)OC(C)=O	0
CS(=O)(=O)[C@@H]1CCC[C@@H](CO)O1	15
CC(=O)CC[C@@H](O)[C@H](O)[S@](C)=O	20
CO[C@@](O)(CCC(C)=O)[S@](C)=O	46
CC(=O)CCOCOC[S@@](C)=O	120

C7H8O2 (±0.8 kJ/mol)

isomer	ΔH relative to the lowest isomer listed (kJ/mol)
C=C/C=C/C=C/C(=O)O	0
C=C/C=C/C=C\C(=O)O	6
C=C/C=C\C=C\C(=O)O	7
C=C/C=C\C=C/C(=O)O	15